**Calculated conformers of C/N=C(/CCC(C)=O)N(C)C (gas phase, atoms numbered as in the SMILES, hydrogens last, machine-learned potential, ±0.1 kcal/mol)**

conformer	shape	relative energy (kcal/mol)
1	N2-C3-C4-C5 -6°; C3-C4-C5-C6 -65°; C4-C5-C6-C7 148°; N2-C3-N9-C10 -161°	0.00
2	N2-C3-C4-C5 -3°; C3-C4-C5-C6 178°; C4-C5-C6-C7 178°; N2-C3-N9-C10 -161°	1.76
3	N2-C3-C4-C5 106°; C3-C4-C5-C6 -53°; C4-C5-C6-C7 -60°; N2-C3-N9-C10 157°	2.04